Bonds broken and formed (computed, gas phase, 298.15 K, bond dissociation enthalpies in kcal/mol, machine-learned potential, ±0.5 kcal/mol)

O=CCC(O)c1ccco1 + Cl → O=CCC(O)(Cl)c1ccco1 + [H][H]
Broken: C-H in O=CCC(O)c1ccco1 81.8, Cl-H in Cl 103.0
Formed: C-Cl in O=CCC(O)(Cl)c1ccco1 67.0, H-H in [H][H] 104.1
ΔH = 184.8 - 171.1 = 13.7 kcal/mol